**Vibrations, calculated (isolated molecules, harmonic)**

C[C@@H]([C@@H]1C[C@H]2COCS[C@@H]2CCS1)n1nc2cccnc2n1, C15H20N4OS2

Harmonic vibrations (cm^-1): 16, 28, 33, 39, 70, 123, 133, 162, 174, 191, 222, 238, 246, 266, 269, 287, 307, 321, 355, 380, 400, 414, 436, 454, 473, 477, 539, 549, 581, 597, 642, 650, 686, 689, 704, 744, 754, 780, 792, 816, 817, 843, 875, 916, 929, 935, 942, 952, 962, 982, 994, 1000, 1006, 1026, 1032, 1050, 1080, 1090, 1094, 1133, 1142, 1150, 1164, 1178, 1182, 1201, 1235, 1256, 1258, 1273, 1282, 1286, 1289, 1305, 1310, 1339, 1350, 1354, 1358, 1365, 1384, 1392, 1396, 1401, 1405, 1410, 1422, 1425, 1433, 1442, 1467, 1475, 1477, 1481, 1494, 1501, 1510, 1539, 1602, 1650, 2965, 3004, 3013, 3013, 3020, 3042, 3053, 3056, 3061, 3077, 3087, 3094, 3101, 3102, 3130, 3139, 3159, 3171, 3201, 3217
Zero-point energy: 217.3 kcal/mol
Entropy at 298.15 K (vibrations below 60 cm^-1 counted as 60): 592.2 J/(mol K)
Rotational constants (GHz): 0.347, 0.158, 0.125

N#C/N=C\C=C\C=O, C5H4N2O

Harmonic vibrations (cm^-1): 76, 89, 157, 188, 211, 349, 398, 413, 577, 592, 736, 838, 945, 978, 1015, 1017, 1105, 1181, 1255, 1318, 1396, 1422, 1624, 1676, 1750, 2240, 2955, 3157, 3165, 3182
Zero-point energy: 51.5 kcal/mol
Entropy at 298.15 K (vibrations below 60 cm^-1 counted as 60): 369.6 J/(mol K)
Rotational constants (GHz): 6.685, 0.825, 0.734

CC/C=C/C=N\F, C5H8FN

Harmonic vibrations (cm^-1): 73, 121, 149, 210, 280, 288, 350, 505, 569, 711, 744, 858, 874, 914, 933, 1012, 1033, 1108, 1109, 1179, 1267, 1297, 1316, 1342, 1389, 1425, 1478, 1510, 1516, 1656, 1705, 3025, 3045, 3053, 3120, 3128, 3138, 3170, 3232
Zero-point energy: 77.0 kcal/mol
Entropy at 298.15 K (vibrations below 60 cm^-1 counted as 60): 363.2 J/(mol K)
Rotational constants (GHz): 6.284, 1.179, 1.005

C[Si](C)(C)[C@@]1(CO)CCC[C@@H]1Cl, C9H19ClOSi

Harmonic vibrations (cm^-1): 26, 50, 122, 129, 148, 166, 170, 183, 186, 201, 211, 230, 233, 260, 278, 313, 344, 382, 422, 429, 565, 590, 643, 676, 683, 696, 700, 766, 769, 779, 814, 858, 862, 865, 875, 897, 930, 968, 1025, 1028, 1055, 1080, 1102, 1142, 1189, 1217, 1247, 1270, 1286, 1287, 1291, 1296, 1301, 1335, 1351, 1359, 1393, 1416, 1456, 1461, 1462, 1468, 1473, 1479, 1489, 1498, 1514, 1516, 3022, 3025, 3027, 3028, 3038, 3058, 3061, 3077, 3091, 3100, 3103, 3108, 3113, 3114, 3115, 3116, 3126, 3138, 3804
Zero-point energy: 167.5 kcal/mol
Entropy at 298.15 K (vibrations below 60 cm^-1 counted as 60): 512.0 J/(mol K)
Rotational constants (GHz): 0.947, 0.594, 0.497

CC[C@@H](O)[C@H](O)C=O, C5H10O3

Harmonic vibrations (cm^-1): 57, 95, 134, 212, 221, 257, 261, 320, 390, 450, 464, 520, 666, 729, 802, 848, 897, 959, 1014, 1056, 1073, 1106, 1142, 1194, 1251, 1284, 1286, 1346, 1352, 1387, 1404, 1420, 1428, 1445, 1497, 1509, 1518, 1776, 2983, 2998, 3037, 3045, 3054, 3093, 3114, 3125, 3709, 3800
Zero-point energy: 95.4 kcal/mol
Entropy at 298.15 K (vibrations below 60 cm^-1 counted as 60): 390.4 J/(mol K)
Rotational constants (GHz): 3.536, 1.296, 1.166

C=CO[C@@H](/C=C\CC(C)=O)C1CCC1, C12H18O2

Harmonic vibrations (cm^-1): 7, 18, 50, 64, 76, 93, 108, 116, 154, 177, 222, 249, 265, 308, 387, 447, 461, 508, 543, 566, 587, 626, 675, 712, 730, 780, 804, 826, 839, 887, 907, 934, 940, 967, 970, 980, 990, 995, 1014, 1029, 1048, 1052, 1114, 1138, 1160, 1192, 1205, 1234, 1251, 1254, 1258, 1262, 1268, 1276, 1282, 1298, 1335, 1354, 1378, 1384, 1394, 1429, 1452, 1474, 1480, 1483, 1491, 1492, 1519, 1678, 1702, 1768, 3033, 3044, 3054, 3057, 3066, 3070, 3074, 3115, 3118, 3124, 3130, 3140, 3155, 3164, 3175, 3180, 3201, 3278
Zero-point energy: 173.4 kcal/mol
Entropy at 298.15 K (vibrations below 60 cm^-1 counted as 60): 527.6 J/(mol K)
Rotational constants (GHz): 1.061, 0.411, 0.356